Distorted molecules: calculated positions (bohr) and forces (hartree/bohr, ±0.00018); atoms in the order of the SMILES, hydrogens last

**O=C/C=C/C=C/C=C/Cc1ccccc1**

Energy above the relaxed shape: 0.1051 hartree

O1: at (7.104, -8.971, -7.330); force (0.0002, 0.0000, -0.0001)
C2: at (5.440, -8.636, -5.791); force (-0.0005, -0.0001, 0.0003)
C3: at (4.665, -6.163, -4.843); force (0.0000, 0.0001, 0.0001)
C4: at (2.795, -5.971, -3.126); force (0.0001, 0.0000, -0.0002)
C5: at (1.888, -3.632, -2.068); force (0.0005, -0.0002, -0.0005)
C6: at (0.010, -3.533, -0.348); force (-0.0004, -0.0005, 0.0002)
C7: at (-0.935, -1.215, 0.742); force (-0.0008, 0.0007, 0.0008)
C8: at (-2.802, -1.165, 2.456); force (0.0008, 0.0003, -0.0009)
C9: at (-3.880, 1.166, 3.669); force (0.0083, 0.0020, 0.0071)
C10: at (-2.687, 3.593, 2.804); force (-0.1078, -0.0289, -0.0812)
C11: at (-3.634, 4.877, 0.707); force (-0.0250, -0.0050, -0.0201)
C12: at (-2.494, 7.087, -0.142); force (-0.0012, 0.0019, -0.0030)
C13: at (-0.382, 8.040, 1.097); force (0.0085, 0.0261, -0.0154)
C14: at (0.579, 6.771, 3.189); force (0.0441, 0.1215, -0.0651)
C15: at (-0.795, 4.858, 3.544); force (0.1015, -0.1470, 0.2325)
H16: at (4.380, -10.254, -4.995); force (0.0002, 0.0001, -0.0002)
H17: at (5.650, -4.523, -5.569); force (-0.0001, 0.0000, 0.0000)
H18: at (1.890, -7.697, -2.478); force (0.0000, 0.0001, 0.0000)
H19: at (2.773, -1.895, -2.701); force (0.0000, 0.0000, 0.0001)
H20: at (-0.862, -5.285, 0.270); force (0.0002, 0.0002, 0.0000)
H21: at (-0.071, 0.537, 0.124); force (0.0002, 0.0000, -0.0001)
H22: at (-3.640, -2.945, 3.045); force (0.0001, 0.0008, 0.0001)
H23: at (-3.683, 0.986, 5.720); force (0.0011, 0.0007, -0.0002)
H24: at (-5.912, 1.217, 3.302); force (0.0010, 0.0020, -0.0009)
H25: at (-5.277, 4.139, -0.266); force (-0.0013, 0.0020, -0.0032)
H26: at (-3.255, 8.065, -1.766); force (0.0002, -0.0004, 0.0006)
H27: at (0.505, 9.757, 0.442); force (-0.0014, 0.0023, -0.0033)
H28: at (2.216, 7.504, 4.165); force (-0.0040, -0.0096, 0.0045)
H29: at (0.183, 3.580, 5.660); force (-0.0245, 0.0310, -0.0522)

**NC(=O)[C@H]1C(=O)OC[C@@H]1C(F)F**

Energy above the relaxed shape: 0.0094 hartree

N1: at (0.854, 4.646, 2.617); force (0.0008, -0.0008, -0.0002)
C2: at (-0.677, 2.985, 1.451); force (0.0001, 0.0006, 0.0004)
O3: at (-2.972, 3.144, 1.387); force (-0.0003, -0.0003, -0.0006)
C4: at (0.645, 0.862, 0.027); force (-0.0005, 0.0017, -0.0014)
C5: at (3.007, -0.222, 1.249); force (0.0013, -0.0006, 0.0009)
O6: at (4.636, 0.908, 2.354); force (-0.0013, -0.0003, -0.0009)
O7: at (3.069, -2.733, 0.912); force (0.0000, 0.0005, 0.0000)
C8: at (0.938, -3.571, -0.565); force (0.0002, -0.0006, 0.0002)
C9: at (-1.012, -1.451, -0.364); force (-0.0045, -0.0082, -0.0018)
C10: at (-2.730, -1.288, -2.627); force (-0.0117, -0.0363, -0.0116)
F11: at (-3.984, -3.791, -3.016); force (0.0291, 0.0568, 0.0094)
F12: at (-1.357, -0.806, -4.752); force (-0.0079, -0.0069, 0.0068)
H13: at (2.689, 4.197, 2.878); force (-0.0006, 0.0001, 0.0000)
H14: at (0.045, 6.024, 3.637); force (-0.0002, 0.0002, 0.0001)
H15: at (1.247, 1.636, -1.795); force (0.0002, 0.0000, 0.0002)
H16: at (0.301, -5.349, 0.228); force (-0.0002, 0.0004, -0.0002)
H17: at (1.564, -3.856, -2.503); force (-0.0001, 0.0000, -0.0001)
H18: at (-2.206, -1.716, 1.292); force (-0.0001, -0.0001, 0.0000)
H19: at (-4.171, 0.161, -2.441); force (-0.0043, -0.0063, -0.0012)

**C#CC/C=C/CN**

Energy above the relaxed shape: 0.0129 hartree

C1: at (3.861, -0.070, -4.661); force (0.0000, 0.0000, 0.0004)
C2: at (3.855, 0.149, -2.394); force (-0.0002, -0.0001, -0.0010)
C3: at (3.831, 0.421, 0.351); force (-0.0021, -0.0004, -0.0024)
C4: at (1.232, 0.569, 1.497); force (0.0411, 0.0043, 0.0445)
C5: at (-0.947, 0.491, 0.438); force (-0.0244, -0.0126, -0.1187)
C6: at (-3.488, 0.579, 1.473); force (-0.0156, 0.0028, 0.0256)
N7: at (-5.018, -1.706, 1.154); force (0.0020, 0.0004, -0.0013)
H8: at (3.882, -0.260, -6.658); force (0.0000, 0.0000, 0.0002)
H9: at (4.897, 2.114, 0.863); force (-0.0008, -0.0002, 0.0002)
H10: at (4.856, -1.165, 1.188); force (-0.0009, 0.0004, 0.0001)
H11: at (1.196, 0.787, 3.536); force (0.0065, 0.0002, 0.0037)
H12: at (-0.906, 0.244, -1.805); force (-0.0014, 0.0050, 0.0462)
H13: at (-3.263, 0.926, 3.492); force (-0.0068, 0.0007, 0.0038)
H14: at (-4.575, 2.158, 0.711); force (0.0025, -0.0004, -0.0009)
H15: at (-5.408, -1.981, -0.698); force (0.0005, 0.0002, -0.0003)
H16: at (-4.006, -3.228, 1.718); force (-0.0001, -0.0004, 0.0001)

**C1=CC(C2CCC2)C=CO1**

Energy above the relaxed shape: 0.0091 hartree

C1: at (-4.266, 1.469, -3.191); force (-0.0005, 0.0002, -0.0008)
C2: at (-2.177, 2.112, -1.949); force (-0.0014, 0.0014, 0.0005)
C3: at (-1.292, 0.768, 0.387); force (0.0055, -0.0114, -0.0108)
C4: at (1.292, -0.532, -0.123); force (0.0073, 0.0776, 0.0857)
C5: at (3.601, 1.338, -0.384); force (-0.0030, -0.0122, -0.0087)
C6: at (5.177, -0.530, 1.212); force (-0.0026, 0.0007, -0.0003)
C7: at (2.677, -1.559, 2.312); force (-0.0013, -0.0072, -0.0138)
C8: at (-3.232, -1.173, 1.098); force (-0.0023, 0.0007, 0.0005)
C9: at (-5.269, -1.651, -0.300); force (0.0001, -0.0005, 0.0009)
O10: at (-5.887, -0.421, -2.489); force (-0.0003, 0.0003, -0.0005)
H11: at (-4.911, 2.386, -4.893); force (0.0001, -0.0001, 0.0000)
H12: at (-1.062, 3.651, -2.703); force (-0.0001, -0.0003, 0.0002)
H13: at (-1.082, 2.136, 1.934); force (0.0049, -0.0030, -0.0015)
H14: at (1.200, -1.808, -1.527); force (-0.0038, -0.0454, -0.0501)
H15: at (3.321, 3.115, 0.627); force (-0.0046, -0.0026, -0.0005)
H16: at (4.214, 1.743, -2.304); force (0.0028, 0.0012, 0.0003)
H17: at (6.560, 0.246, 2.518); force (0.0004, 0.0003, 0.0005)
H18: at (6.094, -1.935, 0.019); force (0.0000, 0.0002, 0.0001)
H19: at (2.153, -0.545, 4.031); force (-0.0034, 0.0012, -0.0038)
H20: at (2.517, -3.581, 2.643); force (0.0022, -0.0008, 0.0022)
H21: at (-2.969, -2.276, 2.798); force (0.0001, 0.0001, -0.0002)
H22: at (-6.663, -3.064, 0.161); force (0.0000, -0.0002, -0.0001)